Electron affinities of radicals (calculated, isolated molecules, 298.15 K, ±2 kJ/mol):

radical: anion | electron affinity (kJ/mol)
[CH2]C(=O)c1ccoc1: [CH2-]C(=O)c1ccoc1 | 195.1
[CH2]C(=O)c1cocc1-c1ccccc1: [CH2-]C(=O)c1cocc1-c1ccccc1 | 206.8
[CH2]C(=O)c1cocc1Br: [CH2-]C(=O)c1cocc1Br | 212.2
[CH2]C(=O)c1cocc1C: [CH2-]C(=O)c1cocc1C | 192.0
[CH2]C(=O)c1cocc1C(C)(C)C: [CH2-]C(=O)c1cocc1C(C)(C)C | 208.4
[CH2]C(=O)c1cocc1C(C)C: [CH2-]C(=O)c1cocc1C(C)C | 200.1
[CH2]C(=O)c1cocc1C(F)(F)F: [CH2-]C(=O)c1cocc1C(F)(F)F | 219.9
[CH2]C(=O)c1cocc1C1CC1: [CH2-]C(=O)c1cocc1C1CC1 | 203.2